Proton affinities (computed, isolated molecules, 298.15 K, machine-learned potential, ±0.4 kcal/mol):

CS(=O)(=O)C1=CCC1:

ion formed,atom,proton affinity (kcal/mol)
CS(=O)(=[OH+])C1=CCC1,O,197.2

CS(=O)C1=CCC1:

ion formed,atom,proton affinity (kcal/mol)
CS(=[OH+])C1=CCC1,O,214.9

CS(=O)C1C=CC1:

ion formed,atom,proton affinity (kcal/mol)
CS(=[OH+])C1C=CC1,O,215.9

CSC1=CC(O)C1:

ion formed,atom,proton affinity (kcal/mol)
C[SH+]C1=CC(O)C1,S,193.3

CSC1C=C(C#N)C1:

ion formed,atom,proton affinity (kcal/mol)
C[SH+]C1C=C(C#N)C1,S,193.0
CSC1C=C(C#[NH+])C1,N,191.6

CSC1C=C(C2CC2)C1:

ion formed,atom,proton affinity (kcal/mol)
C[SH+]C1C=C(C2CC2)C1,S,207.6